## Proton affinities, computed (gas phase, 298.15 K, ±0.02 eV)

### FC(F)CS

| ion formed | atom | proton affinity (eV) |
| --- | --- | --- |
| FC(F)C[SH2+] | S | 7.854 |

### CC1OCNCC1O

| ion formed | atom | proton affinity (eV) |
| --- | --- | --- |
| CC1OC[NH2+]CC1O | N | 9.665 |

### O=[N+]([O-])C1CCNCC1

| ion formed | atom | proton affinity (eV) |
| --- | --- | --- |
| O=[N+]([O-])C1CC[NH2+]CC1 | N | 9.501 |

### NCCNC(=O)C(N)F

| ion formed | atom | proton affinity (eV) |
| --- | --- | --- |
| NC(F)C(=O)NCC[NH3+] | N | 10.010 |
| NCCNC(=[OH+])C(N)F | O | 9.623 |
| NCCNC(=O)C([NH3+])F | N | 9.384 |

### OCCC(Cl)CO

| ion formed | atom | proton affinity (eV) |
| --- | --- | --- |
| OCCC(Cl)C[OH2+] | O | 8.960 |
| OCC(Cl)CC[OH2+] | O | 8.871 |

### COC=C[Si](C)(C)C

| ion formed | atom | proton affinity (eV) |
| --- | --- | --- |
| C[OH+]C=C[Si](C)(C)C | O | 8.226 |

### CSn1cccc1

| ion formed | atom | proton affinity (eV) |
| --- | --- | --- |
| C[SH+]n1cccc1 | S | 8.243 |